**Computed tautomers (isolated molecules, 298.15 K, from a machine-learned potential, ±3 kJ/mol)**

tautomer A	tautomer B	ΔH (A to B) (kJ/mol)	ΔG (A to B) (kJ/mol)
COC(=O)c1ccc(NC(C)=O)cn1	C=C(O)N=C1C=CC(=C(O)OC)N=C1	216	221
COC(=O)c1ccc(NC(C)=O)cn1	C=C(O)Nc1ccc(C(=O)OC)nc1	103	105
COC(=O)c1ccc(NC(C)=O)cn1	COC(=O)C1C=CC(=NC(C)=O)C=N1	146	146
COC(=O)c1ccc(NC(C)=O)cn1	COC(O)=C1C=CC(=NC(C)=O)C=N1	147	149
Oc1cccc(NCCc2ccccc2)c1	O=C1C=CCC(=NCCc2ccccc2)C1	72	70
Oc1cccc(NCCc2ccccc2)c1	OC1=CC(=NCCc2ccccc2)C=CC1	83	83
Oc1cccc(NCCc2ccccc2)c1	O=C1C=CCC(NCCc2ccccc2)=C1	47	45
Oc1cccc(NCCc2ccccc2)c1	O=C1C=C(NCCc2ccccc2)C=CC1	49	46
COC(=O)c1cc2cccc(C(C)(C)C)c2[nH]1	COC(=O)C1C=c2cccc(C(C)(C)C)c2=N1	137	137
COC(=O)c1cc2cccc(C(C)(C)C)c2[nH]1	COC(O)=C1C=c2cccc(C(C)(C)C)c2=N1	131	133
COC(=O)C(N)C(N)=O	COC(O)C(=N)C(N)=O	79	80
COC(=O)C(N)C(N)=O	COC(O)=C(N)C(=N)O	82	87
COC(=O)C(N)C(N)=O	COC(=O)C(=N)C(N)O	92	93
COC(=O)C(N)C(N)=O	COC(=O)C(N)C(=N)O	54	55
C#Cc1nc(C(N)=O)cc(C(F)(F)F)c1C=NO	C#CC1=NC(C(N)=O)C=C(C(F)(F)F)C1=C=NO	172	170
C#Cc1nc(C(N)=O)cc(C(F)(F)F)c1C=NO	C#Cc1nc(C(=N)O)cc(C(F)(F)F)c1CN=O	117	117
C#Cc1nc(C(N)=O)cc(C(F)(F)F)c1C=NO	C#Cc1nc(=C(N)O)cc(C(F)(F)F)c1=CN=O	175	176
C#Cc1nc(C(N)=O)cc(C(F)(F)F)c1C=NO	C#CC1=NC(C(=N)O)C=C(C(F)(F)F)C1=CN=O	242	245
O=C1CCC(O)CC1Br	OC1=C(Br)CC(O)CC1	23	24
O=C1CCC(O)CC1Br	OC1=CCC(O)CC1Br	33	34